Computed positions (Å), displacements from the relaxed shape (Å), forces (kcal/mol/Å, ±0.2) and work on the way back, half of force times distance (kcal/mol), a distorted molecule. Atoms in the order of the SMILES, hydrogens last

# C=CC[C@@H](OC(C)=O)c1ccc(F)cc1

atom x y z dx dy dz Fx Fy Fz work
C1 -0.517 -0.240 -4.041 0.011 0.007 0.037 -2.6 5.6 -14.5 0.3
C2 -1.048 -0.041 -2.830 -0.033 0.035 0.021 48.1 -56.6 -29.9 2.1
C3 -0.571 -0.808 -1.673 -0.071 -0.019 -0.032 49.9 83.0 18.6 2.9
C4 0.011 0.189 -0.606 -0.042 0.023 -0.015 35.5 -38.5 10.1 1.3
O5 -1.102 0.963 -0.178 -0.034 -0.009 -0.019 13.8 1.8 1.0 0.3
C6 -0.723 2.170 0.393 0.024 0.021 -0.025 -245.9 -92.1 0.8 3.9
C7 -1.991 2.812 0.929 -0.014 -0.048 0.032 73.3 89.2 -94.9 4.2
O8 0.323 2.498 0.504 -0.058 -0.054 -0.024 236.3 82.5 19.7 9.3
C9 0.742 -0.615 0.606 0.071 -0.072 0.023 -163.3 17.7 -42.2 6.9
C10 1.980 -0.356 0.930 -0.034 -0.004 0.042 107.7 35.4 -14.4 2.2
C11 2.653 -0.991 1.954 0.045 0.028 0.000 -43.4 -40.1 47.5 1.5
C12 1.785 -1.827 2.721 -0.041 0.041 0.009 50.5 2.5 -4.6 1.0
F13 2.361 -2.521 3.748 -0.026 -0.005 0.001 -11.7 6.6 -8.7 -0.1
C14 0.432 -2.058 2.451 -0.051 0.016 0.002 46.3 16.2 2.7 1.0
C15 -0.146 -1.425 1.416 -0.057 -0.021 0.041 42.2 34.5 -45.0 2.5
H16 -0.945 0.263 -4.906 -0.020 -0.032 0.018 5.0 1.3 3.7 0.0
H17 0.334 -0.904 -4.268 0.052 0.036 -0.001 -13.9 6.4 10.8 0.3
H18 -1.825 0.592 -2.681 0.002 -0.033 0.009 -51.8 43.4 5.4 0.7
H19 -1.261 -1.375 -1.195 0.035 0.006 -0.013 -56.7 -37.0 29.9 1.3
H20 0.211 -1.430 -1.944 -0.087 0.047 -0.021 35.7 -29.8 -15.3 2.1
H21 0.813 0.852 -1.018 0.021 0.024 0.022 -19.6 -12.1 0.2 0.3
H22 -1.653 3.864 1.192 0.061 0.000 -0.016 -22.8 -27.8 -5.9 0.6
H23 -2.676 2.768 0.093 0.050 -0.120 -0.016 -10.2 9.5 2.3 0.8
H24 -2.355 2.327 1.699 0.043 0.015 -0.039 -38.7 -55.9 88.6 3.0
H25 2.603 0.353 0.347 0.003 0.012 0.049 -17.3 -9.2 2.7 0.0
H26 3.708 -0.867 2.197 0.060 0.010 -0.009 -11.3 -0.4 -0.9 0.3
H27 -0.098 -2.735 3.001 -0.008 0.008 -0.073 -26.1 -36.1 39.2 1.5
H28 -1.184 -1.536 1.200 -0.044 0.010 0.038 -9.2 -0.3 -6.6 -0.1

Sum of the work: 50.2 kcal/mol. Energy above the relaxed shape: 48.2 kcal/mol